Relaxed molecules: calculated positions (Å); atoms in the order of the SMILES, hydrogens last

| atom | x (Å) | y (Å) | z (Å) |
| --- | --- | --- | --- |
| C1 | 1.488 | -1.105 | -1.371 |
| C2 | 1.056 | -1.822 | -0.338 |
| C3 | 0.113 | -1.294 | 0.704 |
| O4 | -0.255 | 0.056 | 0.490 |
| C5 | -1.284 | 0.251 | -0.400 |
| C6 | -1.535 | 1.444 | -0.931 |
| C7 | -0.734 | 2.681 | -0.683 |
| C8 | 0.747 | -1.410 | 2.091 |
| O9 | 1.166 | -2.453 | 2.503 |
| O10 | 0.785 | -0.280 | 2.801 |
| H11 | 2.169 | -1.535 | -2.090 |
| H12 | 1.172 | -0.083 | -1.520 |
| H13 | 1.378 | -2.843 | -0.182 |
| H14 | -0.787 | -1.919 | 0.737 |
| H15 | -1.879 | -0.628 | -0.613 |
| H16 | -2.392 | 1.501 | -1.587 |
| H17 | -1.336 | 3.441 | -0.185 |
| H18 | 0.133 | 2.473 | -0.062 |
| H19 | -0.387 | 3.110 | -1.622 |
| H20 | 0.381 | 0.415 | 2.261 |

Bonds of each atom but hydrogen, with their lengths:
C1: C2 1.330, H11 1.080, H12 1.080
C2: C1 1.330, C3 1.501, H13 1.082
C3: C2 1.501, O4 1.416, C8 1.529, H14 1.096
O4: C3 1.416, C5 1.374
C5: O4 1.374, C6 1.330, H15 1.083
C6: C5 1.330, C7 1.494, H16 1.081
C7: C6 1.494, H17 1.090, H18 1.087, H19 1.089
C8: C3 1.529, O9 1.197, O10 1.335
O9: C8 1.197
O10: C8 1.335, H20 0.968

Double bonds: C1=C2, C5=C6, C8=O9

SMILES: C=C[C@H](O/C=C\C)C(=O)O

| atom | x (Å) | y (Å) | z (Å) |
| --- | --- | --- | --- |
| C1 | 1.593 | 0.472 | 2.977 |
| C2 | 0.606 | 1.344 | 3.167 |
| C3 | -0.382 | 1.744 | 2.116 |
| C4 | -1.777 | 1.375 | 2.607 |
| O5 | -2.429 | 2.087 | 3.324 |
| O6 | -0.101 | 1.064 | 0.908 |
| C7 | -0.749 | 1.566 | -0.181 |
| C8 | -0.786 | 0.952 | -1.370 |
| C9 | -0.216 | -0.331 | -1.770 |
| C10 | -0.324 | -0.709 | -3.115 |
| C11 | 0.190 | -1.911 | -3.576 |
| C12 | 0.824 | -2.760 | -2.681 |
| Cl13 | 1.474 | -4.264 | -3.241 |
| C14 | 0.945 | -2.419 | -1.340 |
| C15 | 0.430 | -1.211 | -0.890 |
| H16 | 1.754 | 0.005 | 2.017 |
| H17 | 2.268 | 0.225 | 3.784 |
| H18 | 0.451 | 1.812 | 4.131 |
| H19 | -0.353 | 2.828 | 1.967 |
| H20 | -2.130 | 0.382 | 2.272 |
| H21 | -1.222 | 2.530 | -0.039 |
| H22 | -1.307 | 1.503 | -2.142 |
| H23 | -0.821 | -0.045 | -3.810 |
| H24 | 0.102 | -2.190 | -4.616 |
| H25 | 1.439 | -3.094 | -0.658 |
| H26 | 0.523 | -0.953 | 0.152 |

Bonds of each atom but hydrogen, with their lengths:
C1: C2 1.331, H16 1.080, H17 1.081
C2: C1 1.331, C3 1.497, H18 1.083
C3: C2 1.497, C4 1.524, O6 1.414, H19 1.095
C4: C3 1.524, O5 1.203, H20 1.106
O5: C4 1.203
O6: C3 1.414, C7 1.363
C7: O6 1.363, C8 1.339, H21 1.083
C8: C7 1.339, C9 1.460, H22 1.082
C9: C8 1.460, C10 1.401, C15 1.402
C10: C9 1.401, C11 1.386, H23 1.082
C11: C10 1.386, C12 1.387, H24 1.080
C12: C11 1.387, Cl13 1.732, C14 1.389
Cl13: C12 1.732
C14: C12 1.389, C15 1.388, H25 1.079
C15: C9 1.402, C14 1.388, H26 1.077

Double bonds: C1=C2, C4=O5, C7=C8
Aromatic bonds: C9:C10, C9:C15, C10:C11, C11:C12, C12:C14, C14:C15

SMILES: C=C[C@H](C=O)O/C=C\c1ccc(Cl)cc1